**Bond dissociation enthalpy by substituent (computed, gas phase, 298.15 K, machine-learned potential, ±0.6 kcal/mol)**

| substituent | molecule | product | bond dissociation enthalpy (kcal/mol) |
| --- | --- | --- | --- |
| fluoro | COC(=O)c1cccc(C(=O)OCF)c1 | COC(=O)c1c[c]ccc1 + O=[C]OCF | 107.6 |
| methylsulfonyl | COC(=O)c1cccc(C(=O)OCS(C)(=O)=O)c1 | COC(=O)c1c[c]ccc1 + CS(=O)(=O)CO[C]=O | 109.3 |
| vinyl | C=CCOC(=O)c1cccc(C(=O)OC)c1 | C=CCO[C]=O + COC(=O)c1c[c]ccc1 | 107.6 |
| mercapto | COC(=O)c1cccc(C(=O)OCS)c1 | COC(=O)c1c[c]ccc1 + O=[C]OCS | 108.4 |
| trifluoromethyl | COC(=O)c1cccc(C(=O)OCC(F)(F)F)c1 | COC(=O)c1c[c]ccc1 + O=[C]OCC(F)(F)F | 109.3 |
| bromo | COC(=O)c1cccc(C(=O)OCBr)c1 | COC(=O)c1c[c]ccc1 + O=[C]OCBr | 108.7 |
| isopropyl | COC(=O)c1cccc(C(=O)OCC(C)C)c1 | COC(=O)c1c[c]ccc1 + CC(C)CO[C]=O | 107.6 |
| acetyl | COC(=O)c1cccc(C(=O)OCC(C)=O)c1 | COC(=O)c1c[c]ccc1 + CC(=O)CO[C]=O | 109.0 |
| amino | COC(=O)c1cccc(C(=O)OCN)c1 | COC(=O)c1c[c]ccc1 + NCO[C]=O | 107.8 |
| acetoxy | COC(=O)c1cccc(C(=O)OCOC(C)=O)c1 | COC(=O)c1c[c]ccc1 + CC(=O)OCO[C]=O | 108.1 |
| aminomethyl | COC(=O)c1cccc(C(=O)OCCN)c1 | COC(=O)c1c[c]ccc1 + NCCO[C]=O | 107.1 |
| chloro | COC(=O)c1cccc(C(=O)OCCl)c1 | COC(=O)c1c[c]ccc1 + O=[C]OCCl | 108.3 |